Calculated bond strengths (isolated molecules, 298.15 K, ±2 kJ/mol)

OCC1CCCCC1Cl:

bond	radicals formed	bond dissociation enthalpy (kJ/mol)
C-O	hydroxyl radical, [OH] + [CH2]C1CCCCC1Cl	396.7
C-C	[CH2]O + ClC1[CH]CCCC1	357.5
C-Cl	OCC1[CH]CCCC1 + chlorine atom, [Cl]	363.1
O-H	[O]CC1CCCCC1Cl + hydrogen atom, [H]	438.6
C-H	O[CH]C1CCCCC1Cl + hydrogen atom, [H]	400.5
C-H	OC[C]1CCCCC1Cl + hydrogen atom, [H]	400.4
C-H	OCC1[CH]CCCC1Cl + hydrogen atom, [H]	416.2
C-H	OCC1C[CH]CCC1Cl + hydrogen atom, [H]	415.0
C-H	OCC1CC[CH]CC1Cl + hydrogen atom, [H]	415.5
C-H	OCC1CCC[CH]C1Cl + hydrogen atom, [H]	409.7
C-H	OCC1CCCC[C]1Cl + hydrogen atom, [H]	404.5

OCc1cc(C2CC2)[nH]n1:

bond	radicals formed	bond dissociation enthalpy (kJ/mol)
C-O	hydroxyl radical, [OH] + [CH2]c1cc(C2CC2)[nH]n1	350.6
C-C	[CH2]O + [c]1cc(C2CC2)[nH]n1	440.0
C-C	OCc1c[c][nH]n1 + [CH]1CC1	502.1
O-H	[O]Cc1cc(C2CC2)[nH]n1 + hydrogen atom, [H]	442.9
C-H	O[CH]c1cc(C2CC2)[nH]n1 + hydrogen atom, [H]	348.1
C-H	OCc1[c]c(C2CC2)[nH]n1 + hydrogen atom, [H]	503.8
C-H	OCc1cc([C]2CC2)[nH]n1 + hydrogen atom, [H]	411.0
C-H	OCc1cc(C2[CH]C2)[nH]n1 + hydrogen atom, [H]	454.3
N-H	OCC1=N[N]C(C2CC2)=C1 + hydrogen atom, [H]	424.0